Reaction enthalpies from bond strengths, computed (gas phase, 298.15 K, bond dissociation enthalpies in kJ/mol, machine-learned potential, ±2 kJ/mol):

glycine (NCC(=O)O) + methane (C) → CNCC(=O)O + hydrogen ([H][H]): ΔH 82.2 kJ/mol
  broken: N-H in glycine (NCC(=O)O) 422.0, C-H in methane (C) 438.0
  formed: N-C in CNCC(=O)O 342.4, H-H in hydrogen ([H][H]) 435.4

O=C(O)CCl + hydrogen ([H][H]) → formic acid (O=CO) + chloromethane (CCl): ΔH -28.8 kJ/mol
  broken: C-C in O=C(O)CCl 362.2, H-H in hydrogen ([H][H]) 435.4
  formed: C-H in formic acid (O=CO) 411.6, C-H in chloromethane (CCl) 414.8

C#CCC(=O)OC(=O)CC(C)(C)C + chlorine (ClCl) → hydrogen chloride (Cl) + C#CC(Cl)C(=O)OC(=O)CC(C)(C)C: ΔH -86.4 kJ/mol
  broken: H-C in C#CCC(=O)OC(=O)CC(C)(C)C 360.6, Cl-Cl in chlorine (ClCl) 242.0
  formed: H-Cl in hydrogen chloride (Cl) 431.1, C-Cl in C#CC(Cl)C(=O)OC(=O)CC(C)(C)C 257.9

C#CCCC(=O)OC(=O)CC#N + hydrogen fluoride (F) → N#CCC(=O)OC(=O)CF + propyne (C#CC): ΔH 69.5 kJ/mol
  broken: C-C in C#CCCC(=O)OC(=O)CC#N 314.3, F-H in hydrogen fluoride (F) 570.3
  formed: C-F in N#CCC(=O)OC(=O)CF 432.2, C-H in propyne (C#CC) 382.9